## Electron affinities of radicals, calculated (gas phase, 298.15 K, ±0.4 kcal/mol)

radical	anion	electron affinity (kcal/mol)
N#C[CH]C1CC1C=Cc1ccc(C#N)cc1	N#C[CH-]C1CC1C=Cc1ccc(C#N)cc1	39.6
[CH2]S(=O)C1CN1	[CH2-]S(=O)C1CN1	46.8
CS(=O)[C]1CN1	CS(=O)[C-]1CN1	39.8
CS(=O)C1C[N]1	CS(=O)C1C[N-]1	44.0